Conformers (computed, gas phase, atoms numbered as in the SMILES, hydrogens last, ±0.1 kcal/mol):

**C#CC[C@](O)(C=O)OC**

{"conformer": "1", "shape": "C2-C3-C4-O5 68°; C3-C4-O5-H13 -131°; C3-C4-C6-O7 131°; C3-C4-O8-C9 -170°; hydrogen bond O5-H···O7 2.04 Å", "energy_above_the_lowest_kcal_per_mol": 0.00}
{"conformer": "2", "shape": "C2-C3-C4-O5 -175°; C3-C4-O5-H13 -140°; C3-C4-C6-O7 123°; C3-C4-O8-C9 -58°; hydrogen bond O5-H···O7 2.08 Å", "energy_above_the_lowest_kcal_per_mol": 0.48}
{"conformer": "3", "shape": "C2-C3-C4-O5 177°; C3-C4-O5-H13 -129°; C3-C4-C6-O7 124°; C3-C4-O8-C9 -173°; hydrogen bond O5-H···O7 2.03 Å", "energy_above_the_lowest_kcal_per_mol": 0.59}
{"conformer": "4", "shape": "C2-C3-C4-O5 72°; C3-C4-O5-H13 -139°; C3-C4-C6-O7 128°; C3-C4-O8-C9 -64°; hydrogen bond O5-H···O7 2.06 Å", "energy_above_the_lowest_kcal_per_mol": 1.21}
{"conformer": "5", "shape": "C2-C3-C4-O5 -62°; C3-C4-O5-H13 62°; C3-C4-C6-O7 -25°; C3-C4-O8-C9 47°", "energy_above_the_lowest_kcal_per_mol": 2.61}

**C#CC[C@](O)(CC#CC)OC**

{"conformer": "1", "shape": "C2-C3-C4-O5 -53°; C3-C4-O5-H15 50°; C3-C4-C6-C7 -63°; C3-C4-O10-C11 176°", "energy_above_the_lowest_kcal_per_mol": 0.00}
{"conformer": "2", "shape": "C2-C3-C4-O5 -176°; C3-C4-O5-H15 -169°; C3-C4-C6-C7 169°; C3-C4-O10-C11 -55°", "energy_above_the_lowest_kcal_per_mol": 0.01}
{"conformer": "3", "shape": "C2-C3-C4-O5 57°; C3-C4-O5-H15 53°; C3-C4-C6-C7 -63°; C3-C4-O10-C11 174°", "energy_above_the_lowest_kcal_per_mol": 0.90}
{"conformer": "4", "shape": "C2-C3-C4-O5 -174°; C3-C4-O5-H15 -172°; C3-C4-C6-C7 60°; C3-C4-O10-C11 -52°", "energy_above_the_lowest_kcal_per_mol": 0.90}
{"conformer": "5", "shape": "C2-C3-C4-O5 66°; C3-C4-O5-H15 -167°; C3-C4-C6-C7 170°; C3-C4-O10-C11 -62°", "energy_above_the_lowest_kcal_per_mol": 0.99}

**C#CC[C@](O)(CC(=O)O)OC**

{"conformer": "1", "shape": "C2-C3-C4-O5 -175°; C3-C4-O5-H15 -168°; C3-C4-C6-C7 177°; C4-C6-C7-O8 -40°; C6-C7-O9-H18 178°; hydrogen bond O5-H···O8 1.94 Å", "energy_above_the_lowest_kcal_per_mol": 0.00}
{"conformer": "2", "shape": "C2-C3-C4-O5 -46°; C3-C4-O5-H15 -166°; C3-C4-C6-C7 -180°; C4-C6-C7-O8 -44°; C6-C7-O9-H18 179°; hydrogen bond O5-H···O8 1.95 Å", "energy_above_the_lowest_kcal_per_mol": 2.98}
{"conformer": "3", "shape": "C2-C3-C4-O5 -173°; C3-C4-O5-H15 -175°; C3-C4-C6-C7 71°; C4-C6-C7-O8 -77°; C6-C7-O9-H18 -178°", "energy_above_the_lowest_kcal_per_mol": 3.32}
{"conformer": "4", "shape": "C2-C3-C4-O5 70°; C3-C4-O5-H15 -97°; C3-C4-C6-C7 80°; C4-C6-C7-O8 41°; C6-C7-O9-H18 -178°; hydrogen bond O5-H···O8 1.86 Å", "energy_above_the_lowest_kcal_per_mol": 3.58}
{"conformer": "5", "shape": "C2-C3-C4-O5 -174°; C3-C4-O5-H15 -172°; C3-C4-C6-C7 173°; C4-C6-C7-O8 -139°; C6-C7-O9-H18 0°; hydrogen bond O9-H···O10 1.78 Å", "energy_above_the_lowest_kcal_per_mol": 3.90}

**C#CC[C@](O)(CCC)OC**

{"conformer": "1", "shape": "C2-C3-C4-O5 -49°; C3-C4-O5-H14 49°; C3-C4-C6-C7 -63°; C4-C6-C7-C8 -176°; C3-C4-O9-C10 -179°", "energy_above_the_lowest_kcal_per_mol": 0.00}
{"conformer": "2", "shape": "C2-C3-C4-O5 -178°; C3-C4-O5-H14 -179°; C3-C4-C6-C7 56°; C4-C6-C7-C8 174°; C3-C4-O9-C10 -51°", "energy_above_the_lowest_kcal_per_mol": 0.79}
{"conformer": "3", "shape": "C2-C3-C4-O5 64°; C3-C4-O5-H14 53°; C3-C4-C6-C7 -60°; C4-C6-C7-C8 -175°; C3-C4-O9-C10 178°", "energy_above_the_lowest_kcal_per_mol": 0.84}
{"conformer": "4", "shape": "C2-C3-C4-O5 -164°; C3-C4-O5-H14 -172°; C3-C4-C6-C7 -64°; C4-C6-C7-C8 -174°; C3-C4-O9-C10 -53°", "energy_above_the_lowest_kcal_per_mol": 1.92}
{"conformer": "5", "shape": "C2-C3-C4-O5 68°; C3-C4-O5-H14 -173°; C3-C4-C6-C7 -180°; C4-C6-C7-C8 -180°; C3-C4-O9-C10 -58°", "energy_above_the_lowest_kcal_per_mol": 2.06}

**C#CC[C@](O)(CS(C)(=O)=O)OC**

{"conformer": "1", "shape": "C2-C3-C4-O5 -174°; C3-C4-O5-H16 -168°; C3-C4-C6-S7 178°; C4-C6-S7-C8 80°; C3-C4-O11-C12 -57°; hydrogen bond O5-H···O9 1.90 Å", "energy_above_the_lowest_kcal_per_mol": 0.00}
{"conformer": "2", "shape": "C2-C3-C4-O5 69°; C3-C4-O5-H16 -166°; C3-C4-C6-S7 179°; C4-C6-S7-C8 78°; C3-C4-O11-C12 -63°; hydrogen bond O5-H···O9 1.88 Å", "energy_above_the_lowest_kcal_per_mol": 1.45}
{"conformer": "3", "shape": "C2-C3-C4-O5 -46°; C3-C4-O5-H16 -166°; C3-C4-C6-S7 179°; C4-C6-S7-C8 79°; C3-C4-O11-C12 -65°; hydrogen bond O5-H···O10 1.90 Å", "energy_above_the_lowest_kcal_per_mol": 3.47}
{"conformer": "4", "shape": "C2-C3-C4-O5 -176°; C3-C4-O5-H16 -172°; C3-C4-C6-S7 -178°; C4-C6-S7-C8 -155°; C3-C4-O11-C12 -57°; hydrogen bond O5-H···O9 1.91 Å", "energy_above_the_lowest_kcal_per_mol": 3.95}
{"conformer": "5", "shape": "C2-C3-C4-O5 -178°; C3-C4-O5-H16 -72°; C3-C4-C6-S7 62°; C4-C6-S7-C8 -93°; C3-C4-O11-C12 -60°; hydrogen bond O5-H···O10 1.94 Å", "energy_above_the_lowest_kcal_per_mol": 4.32}